Conformers, computed (gas phase, atoms numbered as in the SMILES, hydrogens last, from a machine-learned potential, ±0.4 kJ/mol):

FC(F)(F)O[C@H]1CCC[C@@H]2CCS[C@@H]21:

| conformer | shape | ΔE (kJ/mol) |
| --- | --- | --- |
| 1 | F1-C2-O5-C6 -61°; C2-O5-C6-C7 132°; O5 on C6 axial; C11 on C10 equatorial; S13 on C14 axial | 0.0 |
| 2 | F1-C2-O5-C6 62°; C2-O5-C6-C7 117°; O5 on C6 axial; C11 on C10 equatorial; S13 on C14 axial | 0.1 |
| 3 | F1-C2-O5-C6 -82°; C2-O5-C6-C7 67°; O5 on C6 axial; C11 on C10 equatorial; S13 on C14 axial | 3.7 |
| 4 | F1-C2-O5-C6 -178°; C2-O5-C6-C7 98°; O5 on C6 equatorial; C11 on C10 axial; S13 on C14 equatorial | 3.9 |
| 5 | F1-C2-O5-C6 74°; C2-O5-C6-C7 -40°; O5 on C6 equatorial; C11 on C10 axial; S13 on C14 equatorial | 16.5 |

FC(F)(F)O[C@H]1CCC[C@H]2CNCN[C@H]21:

| conformer | shape | ΔE (kJ/mol) |
| --- | --- | --- |
| 1 | F1-C2-O5-C6 178°; C2-O5-C6-C7 128°; O5 on C6 equatorial; C11 on C10 equatorial; N14 on C15 axial; C9 on C10 axial; C6 on C15 equatorial | 0.0 |
| 2 | F1-C2-O5-C6 -79°; C2-O5-C6-C7 65°; O5 on C6 equatorial; C11 on C10 equatorial; N14 on C15 axial; C9 on C10 axial; C6 on C15 equatorial | 3.6 |

FC(F)(F)O[C@H]1CCC[C@H]2CNCN[C@@H]21:

| conformer | shape | ΔE (kJ/mol) |
| --- | --- | --- |
| 1 | F1-C2-O5-C6 -180°; C2-O5-C6-C7 112°; O5 on C6 equatorial; C11 on C10 equatorial; N14 on C15 equatorial; C9 on C10 equatorial; C6 on C15 equatorial | 0.0 |
| 2 | F1-C2-O5-C6 -78°; C2-O5-C6-C7 72°; O5 on C6 equatorial; C11 on C10 equatorial; N14 on C15 equatorial; C9 on C10 equatorial; C6 on C15 equatorial | 3.4 |
| 3 | F1-C2-O5-C6 -15°; C2-O5-C6-C7 153°; O5 on C6 equatorial; C11 on C10 equatorial; N14 on C15 equatorial; C9 on C10 equatorial; C6 on C15 equatorial | 9.7 |
| 4 | F1-C2-O5-C6 -48°; C2-O5-C6-C7 -41°; O5 on C6 equatorial; C11 on C10 equatorial; N14 on C15 equatorial; C9 on C10 equatorial; C6 on C15 equatorial | 12.4 |
| 5 | F1-C2-O5-C6 -55°; C2-O5-C6-C7 100° | 16.3 |

FC(F)(F)O[C@H]1CCC[C@@H]2CNCN[C@H]21:

| conformer | shape | ΔE (kJ/mol) |
| --- | --- | --- |
| 1 | F1-C2-O5-C6 -175°; C2-O5-C6-C7 101°; O5 on C6 axial; C11 on C10 equatorial; N14 on C15 equatorial; C9 on C10 equatorial; C6 on C15 equatorial | 0.0 |
| 2 | F1-C2-O5-C6 42°; C2-O5-C6-C7 71°; O5 on C6 axial; C11 on C10 equatorial; N14 on C15 equatorial; C9 on C10 equatorial; C6 on C15 equatorial | 2.3 |
| 3 | F1-C2-O5-C6 104°; C2-O5-C6-C7 157°; O5 on C6 axial; C11 on C10 equatorial; N14 on C15 equatorial; C9 on C10 equatorial; C6 on C15 equatorial | 17.6 |
| 4 | F1-C2-O5-C6 -57°; C2-O5-C6-C7 91° | 27.4 |

FC(F)(F)O[C@H]1CCC[C@H]2CS[C@@H]21:

| conformer | shape | ΔE (kJ/mol) |
| --- | --- | --- |
| 1 | F1-C2-O5-C6 179°; C2-O5-C6-C7 146°; O5 on C6 equatorial; C11 on C10 equatorial; S12 on C13 equatorial | 0.0 |
| 2 | F1-C2-O5-C6 -177°; C2-O5-C6-C7 108°; O5 on C6 equatorial; C11 on C10 equatorial; S12 on C13 equatorial | 0.6 |
| 3 | F1-C2-O5-C6 -69°; C2-O5-C6-C7 -88°; O5 on C6 equatorial; C11 on C10 equatorial; S12 on C13 equatorial | 11.3 |
| 4 | F1-C2-O5-C6 -47°; C2-O5-C6-C7 -42°; O5 on C6 equatorial; C11 on C10 equatorial; S12 on C13 equatorial | 12.4 |
| 5 | F1-C2-O5-C6 64°; C2-O5-C6-C7 102° | 16.6 |

FC(F)(F)O[C@H]1CCCC[C@H](CC2CCCC2)C1:

| conformer | shape | ΔE (kJ/mol) |
| --- | --- | --- |
| 1 | F1-C2-O5-C6 -62°; C2-O5-C6-C7 132°; C10-C11-C12-C13 165°; C11-C12-C13-C14 180° | 0.0 |
| 2 | F1-C2-O5-C6 -64°; C2-O5-C6-C7 138°; C10-C11-C12-C13 166°; C11-C12-C13-C14 180° | 2.2 |
| 3 | F1-C2-O5-C6 -64°; C2-O5-C6-C7 136°; C10-C11-C12-C13 58°; C11-C12-C13-C14 61° | 2.8 |
| 4 | F1-C2-O5-C6 -57°; C2-O5-C6-C7 102°; C10-C11-C12-C13 68°; C11-C12-C13-C14 61° | 3.0 |
| 5 | F1-C2-O5-C6 75°; C2-O5-C6-C7 165°; C10-C11-C12-C13 177°; C11-C12-C13-C14 -60° | 5.3 |